## Bond dissociation enthalpies (calculated, isolated molecules, 298.15 K, machine-learned potential, ±2 kJ/mol)

### C#CCC1CCCC1=O

| bond | radicals formed | bond dissociation enthalpy (kJ/mol) |
| --- | --- | --- |
| C-C | [C]#C + [CH2]C1CCCC1=O | 525 |
| C-C | C#C[CH2] + O=C1[CH]CCC1 | 296 |
| C-H | [C]#CCC1CCCC1=O + [H] | 557 |
| C-H | C#C[CH]C1CCCC1=O + [H] | 373 |
| C-H | C#CC[C]1CCCC1=O + [H] | 372 |
| C-H | C#CCC1[CH]CCC1=O + [H] | 416 |
| C-H | C#CCC1C[CH]CC1=O + [H] | 412 |
| C-H | C#CCC1CC[CH]C1=O + [H] | 383 |

### NN1C=CNC=C1

| bond | radicals formed | bond dissociation enthalpy (kJ/mol) |
| --- | --- | --- |
| N-N | [NH2] + C1=CNC=C[N]1 | 125 |
| N-H | [NH]N1C=CNC=C1 + [H] | 319 |
| C-H | NN1[C]=CNC=C1 + [H] | 406 |
| C-H | NN1C=[C]NC=C1 + [H] | 418 |
| N-H | NN1C=C[N]C=C1 + [H] | 268 |

### NC(=O)CC(=O)C(O)S

| bond | radicals formed | bond dissociation enthalpy (kJ/mol) |
| --- | --- | --- |
| C-N | [NH2] + O=[C]CC(=O)C(O)S | 419 |
| C-C | N[C]=O + [CH2]C(=O)C(O)S | 336 |
| C-C | [CH2]C(N)=O + O=[C]C(O)S | 350 |
| C-C | NC(=O)C[C]=O + O[CH]S | 327 |
| C-O | NC(=O)CC(=O)[CH]S + [OH] | 328 |
| C-S | NC(=O)CC(=O)[CH]O + [SH] | 227 |
| N-H | [NH]C(=O)CC(=O)C(O)S + [H] | 475 |
| C-H | NC(=O)[CH]C(=O)C(O)S + [H] | 389 |
| C-H | NC(=O)CC(=O)[C](O)S + [H] | 310 |
| O-H | NC(=O)CC(=O)C([O])S + [H] | 452 |
| S-H | NC(=O)CC(=O)C(O)[S] + [H] | 366 |

### NNc1cccc(N)c1

| bond | radicals formed | bond dissociation enthalpy (kJ/mol) |
| --- | --- | --- |
| N-N | [NH2] + [NH]c1cccc(N)c1 | 226 |
| C-N | [NH]N + Nc1c[c]ccc1 | 352 |
| C-N | NNc1c[c]ccc1 + [NH2] | 435 |
| N-H | [NH]Nc1cccc(N)c1 + [H] | 333 |
| N-H | N[N]c1cccc(N)c1 + [H] | 317 |
| C-H | NNc1[c]ccc(N)c1 + [H] | 476 |
| C-H | NNc1c[c]cc(N)c1 + [H] | 470 |
| C-H | NNc1cc[c]c(N)c1 + [H] | 478 |
| N-H | [NH]c1cccc(NN)c1 + [H] | 379 |
| C-H | NNc1[c]c(N)ccc1 + [H] | 475 |

### C#CC1COCO1

| bond | radicals formed | bond dissociation enthalpy (kJ/mol) |
| --- | --- | --- |
| C-C | [C]#C + [CH]1COCO1 | 496 |
| C-H | [C]#CC1COCO1 + [H] | 557 |
| C-H | C#C[C]1COCO1 + [H] | 352 |
| C-H | C#CC1[CH]OCO1 + [H] | 401 |
| C-H | C#CC1CO[CH]O1 + [H] | 395 |

### C1CC2NCCC2CN1

| bond | radicals formed | bond dissociation enthalpy (kJ/mol) |
| --- | --- | --- |
| C-H | [CH]1CC2NCCC2CN1 + [H] | 382 |
| C-H | [CH]1CNCC2CCNC12 + [H] | 416 |
| C-H | C1C[C]2NCCC2CN1 + [H] | 380 |
| N-H | C1CC2CNCCC2[N]1 + [H] | 386 |
| C-H | [CH]1CC2CNCCC2N1 + [H] | 375 |
| C-H | [CH]1CNC2CCNCC12 + [H] | 407 |
| C-H | C1CC2NCC[C]2CN1 + [H] | 406 |
| C-H | [CH]1NCCC2NCCC12 + [H] | 382 |
| N-H | C1CC2NCCC2C[N]1 + [H] | 398 |

### CC(=O)OC=CN=[N+]=[N-]

| bond | radicals formed | bond dissociation enthalpy (kJ/mol) |
| --- | --- | --- |
| C-C | [CH3] + [N-]=[N+]=NC=CO[C]=O | 405 |
| C-O | C[C]=O + [N-]=[N+]=NC=C[O] | 271 |
| C-O | CC([O])=O + [CH]=CN=[N+]=[N-] | 418 |
| C-N | [CH]=COC(C)=O + [N]=[N+]=[N-] | 363 |
| C-H | [CH2]C(=O)OC=CN=[N+]=[N-] + [H] | 411 |
| C-H | CC(=O)O[C]=CN=[N+]=[N-] + [H] | 478 |
| C-H | CC(=O)OC=[C]N=[N+]=[N-] + [H] | 461 |

### COC(C)(N)O

| bond | radicals formed | bond dissociation enthalpy (kJ/mol) |
| --- | --- | --- |
| C-O | [CH3] + CC(N)([O])O | 344 |
| C-O | C[O] + C[C](N)O | 378 |
| C-C | CO[C](N)O + [CH3] | 368 |
| C-N | CO[C](C)O + [NH2] | 380 |
| C-O | CO[C](C)N + [OH] | 420 |
| C-H | [CH2]OC(C)(N)O + [H] | 404 |
| C-H | [CH2]C(N)(O)OC + [H] | 429 |
| N-H | COC(C)([NH])O + [H] | 436 |
| O-H | COC(C)(N)[O] + [H] | 443 |